**Geometry (calculated, isolated molecules, Å, at the energy minimum)**

30
C13H8F3N5S
S -1.2549 3.2976 -4.5168
C 0.4044 -1.4248 2.3060
C -0.1392 0.1824 -1.0581
C 0.7922 2.9185 -3.4444
N 0.1845 3.9391 -4.0078
H -0.5730 -2.8677 4.3274
H -1.0089 0.4664 -1.6568
C 1.2443 0.9548 -2.7593
N -1.1860 -2.1301 4.0236
N -3.7488 0.1968 -0.6885
C -2.8443 -0.1535 -0.0562
H 1.7501 0.2366 -3.4039
C 0.6448 -0.8524 1.0687
N 1.0544 0.3575 -1.4663
C -1.9371 -1.1598 1.9569
H 2.9419 2.3805 -3.2609
N -1.0870 1.7242 -4.0267
H 1.6570 -0.7210 0.7182
H -2.1586 -2.3344 4.1801
C 2.0014 2.3523 -2.7172
H 2.1401 2.7176 -1.7024
C 1.5343 -1.8171 3.2092
H 1.5275 -1.2695 4.1522
C -0.9061 -1.6044 2.7784
C 0.1010 1.7087 -3.4609
C -0.4004 -0.4231 0.2537
F -3.1914 -1.3175 2.3980
F 1.4453 -3.1493 3.5214
C -1.7163 -0.5785 0.7181
F 2.7288 -1.6298 2.6147
SMILES: N#Cc1c(/C=N/[C@@H]2Cc3nsnc32)cc(C(F)F)c(N)c1F

30
C13H8F3N5S
C -0.2357 1.0142 -0.8026
F 2.9333 -0.6095 2.0752
C -2.0339 -1.8121 0.8198
F 2.7672 2.7284 -1.9239
C -1.7460 -1.4828 -0.6482
H -3.5230 -2.5189 -1.5193
C 0.2322 0.5721 0.4303
S -2.6863 -2.7703 2.8503
H -0.4320 0.0429 1.0993
N -0.1381 2.7093 -3.8825
F 2.4518 1.3120 2.9769
C -2.6084 -2.7712 -0.9891
C 1.9320 2.0161 -1.1583
C 1.5256 0.8329 0.8653
H -0.6900 -1.5913 -0.9099
H -2.0679 -3.5608 -1.5049
N -1.8747 -1.5346 2.0942
C 2.4232 1.5605 0.0689
C -1.6271 0.7927 -1.2520
H 1.1123 -0.1493 2.7430
C 0.2267 2.2958 -2.8645
N -3.2158 -3.6387 1.5433
C -2.7672 -2.9548 0.5145
N 3.7242 1.8053 0.4039
H -2.1107 1.6458 -1.7230
H 3.9795 1.7353 1.3722
H 4.1990 2.5151 -0.1237
C 1.9381 0.3091 2.2027
N -2.3322 -0.2667 -1.1605
C 0.6440 1.7734 -1.5976
SMILES: N#Cc1c(/C=N\[C@@H]2Cc3nsnc32)cc(C(F)F)c(N)c1F

30
C12H17N
C 1.3129 0.5329 1.0198
C -0.4343 -0.6692 -0.4268
H 1.8327 1.2199 3.0690
C -1.2538 0.5864 -0.7443
H -2.1535 -0.1463 -2.5990
N -0.2253 -3.0778 -0.7635
C -0.3995 1.6013 -1.5195
H -2.4041 2.0932 0.2951
H -0.1033 1.1760 -2.4788
H -2.9863 1.2087 -1.8445
C 0.7315 -0.6726 0.3689
H 2.0256 -0.5719 2.8089
H -0.9850 2.5011 -1.7151
C 0.8751 -3.0551 -0.0138
H -1.0780 1.4692 1.2732
H -2.5084 0.4851 1.0163
H 3.4182 -0.1269 0.7632
C -0.8372 -1.9060 -0.9463
H 1.3776 -4.0020 0.1370
C -1.8326 1.1968 0.5412
C 1.9834 0.4126 2.3688
H 0.7941 1.4597 0.8668
H 2.2722 -1.9621 1.1557
C 2.8114 0.6766 1.1524
H 0.5073 1.8952 -0.9987
H 3.2240 1.6654 1.0225
H -1.7235 -1.9625 -1.5592
H -3.1584 -0.4062 -1.1641
C 1.3742 -1.8988 0.5569
C -2.4571 0.2773 -1.6421
SMILES: CC(C)(C)c1cnccc1C1CC1

23
C11H11Cl
H 1.1683 -0.8793 0.3707
C -2.3616 -1.7591 0.2293
H -0.6938 -1.1854 -0.9889
H 3.1853 1.2277 -2.0032
H 3.3526 -1.3955 -0.3923
C -1.2998 0.4178 0.3053
H 1.6061 1.9607 -0.7756
C -2.2453 0.8158 1.2569
C -3.2185 -0.0663 1.7065
C 1.0059 1.1276 -0.4325
Cl 5.0555 1.2124 -0.5774
H 4.2587 -0.1431 -2.3108
C -1.3821 -0.8783 -0.2142
H -3.9324 0.2547 2.4517
H -2.4153 -2.7542 -0.1890
H -2.2045 1.8224 1.6520
H -0.6248 2.4072 -0.2330
C 1.6841 -0.1416 -0.2306
C 3.7500 0.4270 -1.5399
C 2.9141 -0.4479 -0.6768
H -4.0392 -2.0444 1.5400
C -3.2774 -1.3595 1.1962
C -0.2858 1.3813 -0.1446
SMILES: ClC/C=C\C=C/c1ccccc1

22
C10H10N2
H -0.2479 1.7556 -1.5215
C -0.6649 0.8828 -1.0169
C 0.3584 -0.2259 -0.9788
N -2.2590 1.0406 0.8033
C 2.6516 -0.9836 -1.0550
H 3.7026 -0.7625 -1.1756
C -0.0523 -1.5385 -0.7445
C -1.0859 1.2722 0.3749
H -1.8141 1.8634 2.7321
C 1.7160 0.0437 -1.1292
N 0.7858 2.4206 1.7996
H -1.1065 -1.7508 -0.6194
H 2.0434 1.0604 -1.3036
H -2.9518 0.4962 2.6698
H 2.9613 -3.0875 -0.7672
H -3.4705 2.0768 2.1155
H -1.5642 0.5689 -1.5427
C 0.8801 -2.5655 -0.6704
H 0.5509 -3.5791 -0.4909
C -0.0483 1.9024 1.1860
C -2.6201 1.3991 2.1604
C 2.2353 -2.2892 -0.8259
SMILES: C/N=C(\C#N)Cc1ccccc1